Computed reaction enthalpies from bond strengths (isolated molecules, 298.15 K, bond dissociation enthalpies in kcal/mol, from a machine-learned potential, ±0.5 kcal/mol)

FNC(=S)Nc1ccco1 + O → ONC(=S)Nc1ccco1 + F; broken N-F in FNC(=S)Nc1ccco1 59.3, O-H in O 118.6; formed N-O in ONC(=S)Nc1ccco1 55.6, F-H in F 136.3; ΔH 177.9 - 191.9 = -14.0 kcal/mol